## Conformers (calculated, isolated molecules, atoms numbered as in the SMILES, hydrogens last, from a machine-learned potential, ±0.004 eV)

### N#Cn1cc(NCC(N)=O)c(O)n1

conformer,shape,energy above the lowest (eV)
1,C4-C5-N6-C7 18°; C5-N6-C7-C8 -77°; N6-C7-C8-N9 -29°; C7-C8-N9-H18 10°; C5-C11-O12-H20 179°,0.000
2,C4-C5-N6-C7 91°; C5-N6-C7-C8 75°; N6-C7-C8-N9 -173°; C7-C8-N9-H18 3°; C5-C11-O12-H20 29°; hydrogen bond O12-H···O10 1.76 Å,0.000
3,C4-C5-N6-C7 -15°; C5-N6-C7-C8 169°; N6-C7-C8-N9 -20°; C7-C8-N9-H18 -174°; C5-C11-O12-H20 -178°,0.072

### CC#C/C=N\C(=O)CF

conformer,shape,energy above the lowest (eV)
1,C4-N5-C6-O7 -90°; N5-C6-C8-F9 -24°,0.000
2,C4-N5-C6-O7 -86°; N5-C6-C8-F9 177°,0.021

### C=C(CO/C=C/OC)N(C)C

conformer,shape,energy above the lowest (eV)
1,C1-C2-C3-O4 -107°; C2-C3-O4-C5 70°; C3-O4-C5-C6 139°; C5-C6-O7-C8 3°; C1-C2-N9-C10 6°,0.000
2,C1-C2-C3-O4 -102°; C2-C3-O4-C5 -178°; C3-O4-C5-C6 -2°; C5-C6-O7-C8 -1°; C1-C2-N9-C10 145°,0.005
3,C1-C2-C3-O4 109°; C2-C3-O4-C5 -62°; C3-O4-C5-C6 146°; C5-C6-O7-C8 3°; C1-C2-N9-C10 -147°,0.006
4,C1-C2-C3-O4 101°; C2-C3-O4-C5 177°; C3-O4-C5-C6 -134°; C5-C6-O7-C8 -2°; C1-C2-N9-C10 -144°,0.035
5,C1-C2-C3-O4 101°; C2-C3-O4-C5 178°; C3-O4-C5-C6 3°; C5-C6-O7-C8 137°; C1-C2-N9-C10 -6°,0.044

### C=C(CO/C=C\OC)N(C)C

conformer,shape,energy above the lowest (eV)
1,C1-C2-C3-O4 110°; C2-C3-O4-C5 -65°; C3-O4-C5-C6 -169°; C5-C6-O7-C8 -168°; C1-C2-N9-C10 -148°,0.000
2,C1-C2-C3-O4 -109°; C2-C3-O4-C5 69°; C3-O4-C5-C6 165°; C5-C6-O7-C8 2°; C1-C2-N9-C10 7°,0.005
3,C1-C2-C3-O4 103°; C2-C3-O4-C5 176°; C3-O4-C5-C6 162°; C5-C6-O7-C8 -2°; C1-C2-N9-C10 -144°,0.024
4,C1-C2-C3-O4 -100°; C2-C3-O4-C5 -168°; C3-O4-C5-C6 -18°; C5-C6-O7-C8 148°; C1-C2-N9-C10 6°,0.026
5,C1-C2-C3-O4 102°; C2-C3-O4-C5 178°; C3-O4-C5-C6 -158°; C5-C6-O7-C8 -162°; C1-C2-N9-C10 -6°,0.031

### C#CCC[C@@H](C)Oc1cncc2ccccc12

conformer,shape,energy above the lowest (eV)
1,C2-C3-C4-C5 -61°; C3-C4-C5-C6 179°; C4-C5-O7-C8 158°; C5-O7-C8-C9 0°,0.000
2,C2-C3-C4-C5 61°; C3-C4-C5-C6 74°; C4-C5-O7-C8 78°; C5-O7-C8-C9 1°,0.027
3,C2-C3-C4-C5 -61°; C3-C4-C5-C6 177°; C4-C5-O7-C8 154°; C5-O7-C8-C9 -61°,0.048
4,C2-C3-C4-C5 -177°; C3-C4-C5-C6 -60°; C4-C5-O7-C8 76°; C5-O7-C8-C9 4°,0.070
5,C2-C3-C4-C5 175°; C3-C4-C5-C6 63°; C4-C5-O7-C8 159°; C5-O7-C8-C9 -1°,0.082

### C=C[C@@H](OC(=O)C[S@@](C)=O)C(F)F

conformer,shape,energy above the lowest (eV)
1,C1-C2-C3-O4 0°; C2-C3-O4-C5 -93°; C3-O4-C5-O6 -1°; O4-C5-C7-S8 -40°; C5-C7-S8-C9 -169°,0.000
2,C1-C2-C3-O4 124°; C2-C3-O4-C5 -158°; C3-O4-C5-O6 -7°; O4-C5-C7-S8 -100°; C5-C7-S8-C9 -73°,0.026
3,C1-C2-C3-O4 128°; C2-C3-O4-C5 -133°; C3-O4-C5-O6 5°; O4-C5-C7-S8 70°; C5-C7-S8-C9 62°,0.033
4,C1-C2-C3-O4 126°; C2-C3-O4-C5 -155°; C3-O4-C5-O6 -2°; O4-C5-C7-S8 105°; C5-C7-S8-C9 78°,0.046